Bond lengths and angles (computed, isolated molecules, atoms numbered as in the SMILES, hydrogens last)

O=C(NC1[C@H]2CCCC[C@H]12)N[C@@H]1CCc2ncncc2C1

bond	length (Å)
O1=C2	1.219
C2-N3	1.381
N3-C4	1.425
C4-C5	1.516
C5-C6	1.506
C6-C7	1.568
C7-C8	1.553
C8-C9	1.569
C9-C10	1.507
C2-N11	1.368
N11-C12	1.455
C12-C13	1.530
C13-C14	1.525
C14-C15	1.503
C15:N16	1.340
N16:C17	1.329
C17:N18	1.334
N18:C19	1.332
C19:C20	1.391
C20-C21	1.509
C10-C4	1.503
C21-C12	1.522
C10-C5	1.502
C20:C15	1.397

angle	value (degrees)
O1-C2-N3	122.1
O1-C2-N11	123.4
N3-C2-N11	114.5
C2-N3-C4	123.6
N3-C4-C5	115.7
N3-C4-C10	120.8
C5-C4-C10	59.7
C4-C5-C6	139.6
C4-C5-C10	59.7
C6-C5-C10	109.6
C5-C6-C7	103.9
C6-C7-C8	114.6
C7-C8-C9	114.8
C8-C9-C10	104.2

O=C(N[C@H]1CCc2ncncc2C1)N[C@@H]1[C@H]2CCCC[C@H]21

bond	length (Å)
O1=C2	1.220
C2-N3	1.365
N3-C4	1.449
C4-C5	1.524
C5-C6	1.522
C6-C7	1.501
C7:N8	1.339
N8:C9	1.329
C9:N10	1.334
N10:C11	1.332
C11:C12	1.390
C12-C13	1.506
C2-N14	1.381
N14-C15	1.426
C15-C16	1.507
C16-C17	1.512
C17-C18	1.527
C18-C19	1.523
C19-C20	1.527
C20-C21	1.521
C13-C4	1.521
C21-C15	1.502
C12:C7	1.396
C21-C16	1.511

angle	value (degrees)
O1-C2-N3	122.7
O1-C2-N14	122.1
N3-C2-N14	115.1
C2-N3-C4	120.3
N3-C4-C5	112.2
N3-C4-C13	108.9
C5-C4-C13	109.9
C4-C5-C6	110.0
C5-C6-C7	112.3
C6-C7-N8	117.2
C6-C7-C12	121.5
N8-C7-C12	121.3
C7-N8-C9	116.9
N8-C9-N10	127.1

O=C(N[C@H]1CCc2ncsc2C1)c1cccc2ccnnc12

bond	length (Å)
O1=C2	1.226
C2-N3	1.343
N3-C4	1.451
C4-C5	1.526
C5-C6	1.531
C6-C7	1.495
C7:N8	1.378
N8:C9	1.299
C9:S10	1.722
S10:C11	1.719
C11-C12	1.496
C2-C13	1.515
C13:C14	1.373
C14:C15	1.414
C15:C16	1.366
C16:C17	1.417
C17:C18	1.402
C18:C19	1.370
C19:N20	1.354
N20:N21	1.301
N21:C22	1.363
C12-C4	1.534
C22:C13	1.434
C11:C7	1.365
C22:C17	1.418

angle	value (degrees)
O1-C2-N3	123.0
O1-C2-C13	119.7
N3-C2-C13	117.2
C2-N3-C4	121.1
N3-C4-C5	109.0
N3-C4-C12	111.1
C5-C4-C12	110.9
C4-C5-C6	112.4
C5-C6-C7	110.6
C6-C7-N8	121.2
C6-C7-C11	122.8
N8-C7-C11	115.9
C7-N8-C9	110.0
N8-C9-S10	115.4

O=C(N[C@H]1C[N@]1C(F)(F)F)c1ccc2cnccc2n1

bond	length (Å)
O1=C2	1.219
C2-N3	1.352
N3-C4	1.413
C4-C5	1.480
C5-N6	1.472
N6-C7	1.408
C7-F8	1.330
C7-F9	1.348
C7-F10	1.328
C2-C11	1.507
C11:C12	1.413
C12:C13	1.368
C13:C14	1.412
C14:C15	1.418
C15:N16	1.311
N16:C17	1.362
C17:C18	1.369
C18:C19	1.412
C19:N20	1.361
N6-C4	1.454
N20:C11	1.315
C19:C14	1.411

angle	value (degrees)
O1-C2-N3	124.6
O1-C2-C11	121.6
N3-C2-C11	113.8
C2-N3-C4	121.5
N3-C4-C5	122.5
N3-C4-N6	115.1
C5-C4-N6	60.2
C4-C5-N6	59.0
C5-N6-C7	117.0
C5-N6-C4	60.7
C7-N6-C4	117.1
N6-C7-F8	109.9
N6-C7-F9	114.5
N6-C7-F10	109.9

O=C(N[C@H]1CNC[C@H]2CCCC[C@@H]21)[C@@H]1OCCc2ccccc21

bond	length (Å)
O1=C2	1.222
C2-N3	1.345
N3-C4	1.458
C4-C5	1.533
C5-N6	1.456
N6-C7	1.459
C7-C8	1.525
C8-C9	1.525
C9-C10	1.525
C10-C11	1.525
C11-C12	1.525
C12-C13	1.525
C2-C14	1.529
C14-O15	1.416
O15-C16	1.420
C16-C17	1.512
C17-C18	1.506
C18:C19	1.396
C19:C20	1.386
C20:C21	1.392
C21:C22	1.387
C22:C23	1.397
C13-C4	1.530
C23-C14	1.521
C13-C8	1.531
C23:C18	1.396

angle	value (degrees)
O1-C2-N3	125.3
O1-C2-C14	120.2
N3-C2-C14	114.5
C2-N3-C4	124.5
N3-C4-C5	111.0
N3-C4-C13	113.2
C5-C4-C13	110.9
C4-C5-N6	113.3
C5-N6-C7	111.6
N6-C7-C8	114.0
C7-C8-C9	112.0
C7-C8-C13	110.2
C9-C8-C13	110.6
C8-C9-C10	111.5